## Conformers (computed, isolated molecules, atoms numbered as in the SMILES, hydrogens last, ±0.1 kcal/mol)

### O/N=C(/CC(F)F)C(F)(F)F

conformer: shape, ΔE (kcal/mol)
1: H12-O1-N2-C3 -180°; N2-C3-C4-C5 -108°; C3-C4-C5-F6 62°; N2-C3-C8-F9 -179°, 0.00
2: H12-O1-N2-C3 -179°; N2-C3-C4-C5 -96°; C3-C4-C5-F6 -56°; N2-C3-C8-F9 65°, 1.10

### O/N=C(\CC(F)F)C(F)(F)F

1: H12-O1-N2-C3 178°; N2-C3-C4-C5 71°; C3-C4-C5-F6 62°; N2-C3-C8-F9 -125°, 0.00
2: H12-O1-N2-C3 -179°; N2-C3-C4-C5 -97°; C3-C4-C5-F6 -67°; N2-C3-C8-F9 -148°, 2.27

### COC(=O)N(Cc1ccccn1)[C@H]1C[C@H](B(O)O)CO1

1: C1-O2-C3-O4 -1°; O2-C3-N5-C6 -4°; C3-N5-C6-C7 -66°; N5-C6-C7-C8 138°; C3-N5-C13-C14 96°, 0.00
2: C1-O2-C3-O4 -3°; O2-C3-N5-C6 -13°; C3-N5-C6-C7 -91°; N5-C6-C7-C8 -141°; C3-N5-C13-C14 75°, 3.02
3: C1-O2-C3-O4 0°; O2-C3-N5-C6 6°; C3-N5-C6-C7 -88°; N5-C6-C7-C8 8°; C3-N5-C13-C14 131°, 3.16
4: C1-O2-C3-O4 -4°; O2-C3-N5-C6 -13°; C3-N5-C6-C7 -70°; N5-C6-C7-C8 -177°; C3-N5-C13-C14 86°, 3.25
5: C1-O2-C3-O4 0°; O2-C3-N5-C6 175°; C3-N5-C6-C7 99°; N5-C6-C7-C8 -80°; C3-N5-C13-C14 -50°, 5.02

### CC(=O)O[C@H]1CC[C@H](C[C@H](O)P(C)C)[C@H](NO)N1

1: C1-C2-O4-C5 179°; C2-O4-C5-C6 82°; C7-C8-C9-C10 169°; C8-C9-C10-O11 -42°; C9-C10-O11-H31 -63°; O4 on C5 axial; C9 on C8 axial; N16 on C15 equatorial, 0.00
2: C1-C2-O4-C5 -178°; C2-O4-C5-C6 169°; C7-C8-C9-C10 174°; C8-C9-C10-O11 -61°; C9-C10-O11-H31 -176°; O4 on C5 equatorial; C9 on C8 equatorial; N16 on C15 axial; hydrogen bond N18-H···O3 2.28 Å, 0.83
3: C1-C2-O4-C5 -180°; C2-O4-C5-C6 83°; C7-C8-C9-C10 55°; C8-C9-C10-O11 -81°; C9-C10-O11-H31 -66°; O4 on C5 axial; C9 on C8 axial; N16 on C15 equatorial, 3.18
4: C1-C2-O4-C5 179°; C2-O4-C5-C6 84°; C7-C8-C9-C10 50°; C8-C9-C10-O11 179°; C9-C10-O11-H31 171°; O4 on C5 axial; C9 on C8 axial; N16 on C15 equatorial, 3.90
5: C1-C2-O4-C5 180°; C2-O4-C5-C6 -70°; C7-C8-C9-C10 172°; C8-C9-C10-O11 -67°; C9-C10-O11-H31 74°; O4 on C5 equatorial; C9 on C8 equatorial; N16 on C15 axial; hydrogen bond N18-H···O3 2.14 Å, 4.18

### CC(=O)O[C@H]1CC[C@H](C[C@@H](O)P(C)C)[C@H](NO)N1

1: C1-C2-O4-C5 178°; C2-O4-C5-C6 83°; C7-C8-C9-C10 50°; C8-C9-C10-O11 51°; C9-C10-O11-H31 69°; O4 on C5 axial; C9 on C8 axial; N16 on C15 equatorial, 0.00
2: C1-C2-O4-C5 176°; C2-O4-C5-C6 -69°; C7-C8-C9-C10 -76°; C8-C9-C10-O11 -76°; C9-C10-O11-H31 64°; O4 on C5 equatorial; C9 on C8 equatorial; N16 on C15 axial; hydrogen bond O17-H···N18 2.02 Å; hydrogen bond N18-H···O3 2.14 Å, 2.67
3: C1-C2-O4-C5 -178°; C2-O4-C5-C6 170°; C7-C8-C9-C10 51°; C8-C9-C10-O11 59°; C9-C10-O11-H31 -52°; O4 on C5 axial; C9 on C8 axial; N16 on C15 equatorial, 2.75
4: C1-C2-O4-C5 178°; C2-O4-C5-C6 83°; C7-C8-C9-C10 -60°; C8-C9-C10-O11 80°; C9-C10-O11-H31 61°; O4 on C5 axial; C9 on C8 axial; N16 on C15 equatorial, 3.99
5: C1-C2-O4-C5 180°; C2-O4-C5-C6 84°; C7-C8-C9-C10 68°; C8-C9-C10-O11 59°; C9-C10-O11-H31 -176°; O4 on C5 equatorial; C9 on C8 equatorial; N16 on C15 axial, 4.15

### N#Cc1ccc([C@H]2C(=O)OC[C@H]2N)cc1

1: C5-C6-C7-C8 -31°; C11-C12-N13-H22 173°, 0.00
2: C5-C6-C7-C8 -30°; C11-C12-N13-H22 72°, 0.96
3: C5-C6-C7-C8 -24°; C11-C12-N13-H22 -64°, 2.09
4: C5-C6-C7-C8 -141°; C11-C12-N13-H22 -59°, 2.64
5: C5-C6-C7-C8 150°; C11-C12-N13-H22 171°, 3.07